Reaction thermochemistry, calculated (gas phase, 298.15 K, from a machine-learned potential, ±0.03 eV)

| reaction | type | reaction enthalpy (eV) | ΔG (eV) |
| --- | --- | --- | --- |
| O=Cc1nc(CO)co1 + ClCl = O=Cc1nc(C(O)Cl)co1 + Cl | chlorination of a saturated carbon | -1.374 | -1.334 |
| O=Cc1nc(CO)co1 + CN = CN=Cc1nc(CO)co1 + O | imine formation with methylamine | -0.333 | -0.277 |